# Electron affinities of radicals, computed (isolated molecules, 298.15 K, from a machine-learned potential, ±0.02 eV)

radical: anion | electron affinity (eV)
[C]#CCC(=N)Br: [C-]#CCC(=N)Br | 3.579
[C]#CC(=N)Cc1ccccc1: [C-]#CC(=N)Cc1ccccc1 | 3.663